Binding of pairs of molecules, computed (gas phase, best geometry found, against the relaxed molecules far apart, machine-learned potential, ±0.1 kcal/mol):

{"pair": "S=C[C@@H]1CO1 with methane, C", "interaction_energy_kcal_per_mol": -1.6, "closest_contact": "H···H 2.56 Å"}
{"pair": "CS[C@@H]1CO1 with ethylene, C=C", "interaction_energy_kcal_per_mol": -2.5, "closest_contact": "O···H 2.69 Å"}
{"pair": "C=CCC1C=C1 with acetylene, C#C", "interaction_energy_kcal_per_mol": -2.6, "closest_contact": "C···H 2.72 Å"}
{"pair": "CP(C)C=C=O with acetone, CC(C)=O", "interaction_energy_kcal_per_mol": -4.9, "closest_contact": "H···O 2.46 Å"}
{"pair": "[C-]#[N+]CC with toluene, Cc1ccccc1", "interaction_energy_kcal_per_mol": -4.9, "closest_contact": "H···C 2.82 Å"}
{"pair": "fluoromethane, CF with dimethyl sulfoxide, CS(C)=O", "interaction_energy_kcal_per_mol": -5.2, "closest_contact": "H···O 2.30 Å"}
{"pair": "C=C(C)C#CC with formamide, NC=O", "interaction_energy_kcal_per_mol": -5.3, "closest_contact": "C···H 2.38 Å"}
{"pair": "hydrogen sulfide, S with OC=O", "interaction_energy_kcal_per_mol": -5.4, "closest_contact": "H···H 2.39 Å"}
{"pair": "CN(C)[C@@H]1CS1 with benzonitrile, N#Cc1ccccc1", "interaction_energy_kcal_per_mol": -5.8, "closest_contact": "H···N 2.47 Å"}
{"pair": "C=C/C=N/O with dimethyl ether, COC", "interaction_energy_kcal_per_mol": -8.5, "closest_contact": "H···O 1.78 Å"}
{"pair": "bromide, [Br-] with methyl formate, COC=O", "interaction_energy_kcal_per_mol": -10.8, "closest_contact": "Br···H 2.59 Å"}
{"pair": "C=NCCN with 2-pyridone, O=c1cccc[nH]1", "interaction_energy_kcal_per_mol": -11.3, "closest_contact": "N···H 1.90 Å"}

14
S=C[C@@H]1CO1 and C, interaction energy -1.6 kcal/mol
S -0.0707 -2.3214 2.9198
C 0.5111 -2.1134 1.4294
C 0.2711 -0.9167 0.6089
C 0.0610 -1.0778 -0.8387
O 1.3045 -0.6121 -0.3378
H 1.1177 -2.8768 0.9450
H -0.1646 -0.0621 1.1096
H 0.0819 -2.0715 -1.2683
H -0.5387 -0.3378 -1.3520
C -0.5131 2.4759 -0.6433
H -0.3177 3.5179 -0.4086
H -1.2029 2.0684 0.0914
H -0.9592 2.4093 -1.6320
H 0.4197 1.9181 -0.6233

17
CS[C@@H]1CO1 and C=C, interaction energy -2.5 kcal/mol
C 2.2475 0.6065 -0.9924
S 1.1072 2.0014 -1.0729
C -0.2980 1.2177 -0.3444
C -1.2319 2.0173 0.4425
O -0.3395 1.0980 1.0793
H 2.4555 0.3479 0.0426
H 1.8388 -0.2518 -1.5212
H 3.1687 0.9178 -1.4778
H -0.6595 0.3356 -0.8603
H -2.2765 1.7364 0.4689
H -1.0053 3.0615 0.6158
C -0.1892 -2.3003 0.4965
C -1.4829 -2.0653 0.7036
H 0.1531 -3.2095 0.0225
H 0.5602 -1.5850 0.8065
H -1.8069 -1.1531 1.1855
H -2.2413 -2.7752 0.4052

18
C=CCC1C=C1 and C#C, interaction energy -2.6 kcal/mol
C 0.6683 -1.2579 1.9119
C -0.4842 -1.1104 1.2580
C -0.7325 -1.5664 -0.1460
C -1.1477 -0.4207 -1.0522
C -0.1249 0.4230 -1.7618
C -0.7857 -0.4041 -2.5092
H 1.5142 -1.7497 1.4492
H 0.7924 -0.9034 2.9255
H -1.3111 -0.6124 1.7553
H 0.1667 -2.0381 -0.5465
H -1.5256 -2.3205 -0.1437
H -2.0789 0.0556 -0.7487
H 0.6175 1.1914 -1.6527
H -0.9824 -0.8225 -3.4783
C 1.2074 2.3259 0.8528
C 1.5027 3.4441 0.5192
H 0.9416 1.3339 1.1361
H 1.7624 4.4323 0.2311